Computed geometry (gas phase, Å, at the energy minimum)

c1cc2c(cn1)S[C@H]1NCCC[C@H]1C2, C11H14N2S:

28
c1cc2c(cn1)S[C@H]1NCCC[C@H]1C2
H 0.6291 -0.4322 -1.9536
S -1.8871 0.3890 1.3172
C -1.2565 -2.2453 -1.6903
H 3.4345 1.9158 0.3374
N -3.3541 -2.7306 -0.6425
H -3.8732 -1.5265 0.9386
H 2.7050 0.8416 2.4975
H 1.8107 2.3213 2.1186
H 2.8584 0.2695 0.1298
C -1.9645 -0.9257 0.1508
H -2.6317 -3.7981 -2.2483
N 0.7636 0.4887 1.8353
C 0.1640 1.0369 -0.4552
C -2.4247 -2.9791 -1.5725
H -0.5979 1.5427 -1.0532
H 0.4217 0.3884 2.7813
C 2.5478 1.2829 0.3867
H -0.4086 2.1680 1.2731
C -3.1140 -1.7233 0.1899
C 0.2818 -0.4103 -0.9190
C 1.4946 1.7847 -0.5996
H 1.0352 -0.9154 -0.3118
C 1.9920 1.2820 1.8024
C -0.9967 -1.1894 -0.8175
H -0.5403 -2.4888 -2.4644
C -0.2622 1.1086 1.0101
H 1.8571 1.6967 -1.6255
H 1.3159 2.8476 -0.4153

Rotational constants (GHz): 1.390, 0.435, 0.366

c1cc2c(cn1)S[C@H]1NCCC[C@@H]1C2, C11H14N2S:

28
c1cc2c(cn1)S[C@H]1NCCC[C@@H]1C2
C 1.6886 -1.3404 -0.4871
N -1.6957 -1.0995 1.6138
H 2.9993 -2.9943 -0.0729
H 2.6593 1.2718 -2.3774
C 1.5763 -0.1162 -1.1474
H 0.2506 0.7839 1.0498
H -1.2941 2.5274 0.2071
H -1.0885 -0.9667 2.4159
S 0.4225 -2.0952 0.4743
H 0.5662 1.7511 -1.2685
H -1.5711 -1.1285 -0.4412
C -0.9235 -0.8764 0.4047
C -1.6336 1.4928 0.2854
N 3.9548 -1.6228 -1.2665
C -0.4291 0.5544 0.2208
C 0.3189 0.7021 -1.0955
C 2.8966 -2.0426 -0.5818
H 4.7116 -0.1140 -2.4458
H -0.3458 0.4001 -1.9127
H -3.3528 -0.3753 2.6329
H -1.8397 1.5663 2.4276
H -2.2719 1.3021 -0.5841
H -3.3310 1.9098 1.5608
C 3.8425 -0.4474 -1.8951
C -2.4409 1.2785 1.5606
C 2.6922 0.3237 -1.8566
C -2.8363 -0.1888 1.6924
H -3.5254 -0.4559 0.8866

Rotational constants (GHz): 1.530, 0.403, 0.330

CSC(=O)COC(F)(F)F, C4H5F3O2S:

15
CSC(=O)COC(F)(F)F
C 0.5463 -0.8778 -0.9522
O -0.7158 0.9617 -1.7377
C 0.5163 -2.3000 0.9045
H -0.6775 3.4343 1.2253
H -0.3219 3.2882 -0.5163
F -0.7665 -2.0088 1.1356
C -0.7586 2.7986 0.3482
H 1.3297 -0.8022 -1.7020
F 1.1207 -2.5016 2.0567
H -0.2070 -1.5817 -1.2997
C -0.1024 0.4878 -0.8124
S 0.1478 1.2928 0.7294
H -1.7997 2.5655 0.1494
F 0.5288 -3.4433 0.2118
O 1.1599 -1.3134 0.2594

Rotational constants (GHz): 2.328, 0.658, 0.580